# Geometry, computed (isolated molecules, Å, at the energy minimum)

## O=C(O)CNc1cccs1, C6H7NO2S

Rotational constants (GHz): 3.486, 0.528, 0.463

17
C6H7NO2S
S -0.3235 2.5356 0.7823
C -2.3109 1.7452 -0.6167
H -2.2227 3.8561 -0.0064
C -1.8129 2.8616 -0.0221
N 0.6374 0.0113 0.7115
H 0.5579 -1.1981 -1.0299
H -3.2370 1.7331 -1.1700
C -0.3615 0.8774 0.2963
H -0.0733 -1.9429 0.4338
C 0.6965 -1.2676 0.0578
H 1.5520 0.4209 0.8329
C 2.0474 -1.8848 0.2926
C -1.4814 0.5971 -0.4404
H -1.7122 -0.3804 -0.8333
O 3.0031 -1.3024 0.7315
O 2.0697 -3.1738 -0.0812
H 2.9713 -3.4882 0.0614

## O=C(O)CNc1ccncc1, C7H8N2O2

Rotational constants (GHz): 3.745, 0.495, 0.440

19
C7H8N2O2
C -0.3408 -0.1669 -0.6680
H 1.7785 2.5031 3.6798
C 1.0590 1.8333 2.0948
H 0.3067 1.7147 -0.1952
C -0.5378 0.0966 -2.0298
O 1.2368 2.8533 1.4839
H 1.2506 -0.1915 1.5356
N -1.0720 -2.2097 -2.4798
N -0.0172 0.8459 0.1977
H -1.0439 -0.7443 -3.9247
C -0.8843 -2.4458 -1.1819
C -0.8928 -0.9404 -2.8708
C 0.4667 0.5755 1.5188
H -1.0318 -3.4693 -0.8597
H -0.3988 -1.7714 0.7898
C -0.5222 -1.4863 -0.2445
O 1.3860 1.6714 3.3853
H -0.4167 1.0989 -2.4183
H -0.3261 0.2328 2.1870

## C#C[C@H](NC(C)=O)C(=O)O, C6H7NO3

Rotational constants (GHz): 1.921, 1.030, 0.739

17
C6H7NO3
H -0.2441 2.0893 2.4957
C 1.0621 -1.0791 -1.6799
H -1.8816 -0.8943 0.6692
H -0.9204 -0.4621 -1.3717
H 0.9095 2.5386 1.2263
H -0.7592 3.1537 1.1933
O -1.8212 0.8476 0.5647
C -0.6247 1.1149 0.6576
H 1.2868 0.5546 0.1728
H 2.8198 -1.5095 -3.0411
O 0.1007 -3.0651 -0.0039
C -0.0513 -0.7809 -0.7898
C 1.9997 -1.2968 -2.4012
N 0.3118 0.3316 0.0834
C -0.4827 -2.0218 0.0269
C -0.1308 2.3011 1.4342
O -1.5744 -1.8217 0.7635

## C#C[C@H](NC(F)(F)F)C(=O)O, C5H4F3NO2

Rotational constants (GHz): 1.626, 0.805, 0.656

15
C5H4F3NO2
C 0.1230 0.3656 -0.1902
H -1.6090 2.7342 -2.4918
C 1.0348 -1.8515 -0.2366
H 1.1787 0.6272 -0.1215
O -1.3566 -0.1979 1.6284
C -0.5373 1.2953 -1.1095
C -0.5116 0.5329 1.1931
N 0.0029 -1.0046 -0.6601
F 0.7332 -3.1073 -0.5379
H -0.8943 -1.3968 -0.4006
F 1.2851 -1.8087 1.0914
H -0.4969 1.6720 2.6704
C -1.1113 2.0629 -1.8368
F 2.1853 -1.5265 -0.8280
O -0.0261 1.6033 1.8297